**Reaction enthalpies from bond strengths, calculated (isolated molecules, 298.15 K, bond dissociation enthalpies in kcal/mol, ±0.5 kcal/mol)**

C=CCNC(=O)COC + methane (C) -> propene (C=CC) + CNC(=O)COC
Broken: C-C in C=CCNC(=O)COC 93.4, C-H in methane (C) 104.7
Formed: C-C in propene (C=CC) 101.1, C-H in CNC(=O)COC 93.4
ΔH = 198.1 - 194.5 = 3.6 kcal/mol